Calculated bond dissociation enthalpies (gas phase, 298.15 K, ±2 kJ/mol):

CC(=O)CC1CCCC1

bond: radicals formed | bond dissociation enthalpy (kJ/mol)
C-C: [CH3] + O=[C]CC1CCCC1 | 353
C-C: C[C]=O + [CH2]C1CCCC1 | 350
C-C: [CH2]C(C)=O + [CH]1CCCC1 | 338
C-H: [CH2]C(=O)CC1CCCC1 + [H] | 403
C-H: CC(=O)[CH]C1CCCC1 + [H] | 383
C-H: CC(=O)C[C]1CCCC1 + [H] | 397
C-H: CC(=O)CC1[CH]CCC1 + [H] | 404
C-H: CC(=O)CC1C[CH]CC1 + [H] | 402

CC(C)(C)C1CCCC1

C-C: [CH3] + C[C](C)C1CCCC1 | 363
C-C: C[C](C)C + [CH]1CCCC1 | 342
C-H: [CH2]C(C)(C)C1CCCC1 + [H] | 428
C-H: CC(C)(C)[C]1CCCC1 + [H] | 394
C-H: CC(C)(C)C1[CH]CCC1 + [H] | 400
C-H: CC(C)(C)C1C[CH]CC1 + [H] | 402